Electron affinities of radicals (computed, isolated molecules, 298.15 K, ±2 kJ/mol)

radical: anion | electron affinity (kJ/mol)
[CH2]C(=O)c1cccc(OC)n1: [CH2-]C(=O)c1cccc(OC)n1 | 199
COc1cccc(C([NH])=O)n1: COc1cccc(C([NH-])=O)n1 | 289
COc1cccc(C([O])=O)n1: COc1cccc(C(=O)[O-])n1 | 345